Computed conformers (gas phase, atoms numbered as in the SMILES, hydrogens last, machine-learned potential, ±0.1 kcal/mol):

CN[C@@H](C)OC1CCCC1:

conformer: shape | ΔE (kcal/mol)
1: C1-N2-C3-C4 -179°; N2-C3-O5-C6 118°; C3-O5-C6-C7 -175° | 0.00
2: C1-N2-C3-C4 178°; N2-C3-O5-C6 150°; C3-O5-C6-C7 -79° | 0.82
3: C1-N2-C3-C4 178°; N2-C3-O5-C6 164°; C3-O5-C6-C7 -145° | 0.88
4: C1-N2-C3-C4 -69°; N2-C3-O5-C6 61°; C3-O5-C6-C7 -180° | 1.12
5: C1-N2-C3-C4 -177°; N2-C3-O5-C6 -65°; C3-O5-C6-C7 -98° | 1.62

CC(C)[C@@H]1C[C@@H]1/N=N/[C@H]1CSCc2c1ccc1c2CCN1:

1: C1-C2-C4-C5 150°; C5-C6-N7-N8 151°; N7-N8-C9-C10 124° | 0.00
2: C1-C2-C4-C5 -88°; C5-C6-N7-N8 157°; N7-N8-C9-C10 143° | 0.06
3: C1-C2-C4-C5 -86°; C5-C6-N7-N8 146°; N7-N8-C9-C10 114° | 0.12
4: C1-C2-C4-C5 -87°; C5-C6-N7-N8 149°; N7-N8-C9-C10 122° | 0.71
5: C1-C2-C4-C5 -87°; C5-C6-N7-N8 151°; N7-N8-C9-C10 126° | 0.71

Cc1nc(C(=O)[C@@H](OCC(N)=O)C(=O)[C@@H]2[C@@H](F)N[C@@H]2CO)no1:

1: N3-C4-C5-O6 166°; C4-C5-C7-O8 -45°; C5-C7-O8-C9 -71°; C7-O8-C9-C10 176°; O8-C9-C10-N11 -5°; hydrogen bond N11-H···O21 2.09 Å; hydrogen bond O21-H···N3 1.86 Å | 0.00
2: N3-C4-C5-O6 -8°; C4-C5-C7-O8 173°; C5-C7-O8-C9 -67°; C7-O8-C9-C10 -70°; O8-C9-C10-N11 -165°; hydrogen bond O21-H···N22 2.07 Å | 3.08
3: N3-C4-C5-O6 7°; C4-C5-C7-O8 68°; C5-C7-O8-C9 -135°; C7-O8-C9-C10 -66°; O8-C9-C10-N11 -156°; hydrogen bond O21-H···O14 1.91 Å | 3.57
4: N3-C4-C5-O6 -6°; C4-C5-C7-O8 172°; C5-C7-O8-C9 65°; C7-O8-C9-C10 130°; O8-C9-C10-N11 -2°; hydrogen bond O21-H···O14 1.98 Å | 5.60
5: N3-C4-C5-O6 171°; C4-C5-C7-O8 153°; C5-C7-O8-C9 -109°; C7-O8-C9-C10 86°; O8-C9-C10-N11 14°; hydrogen bond N11-H···O6 2.29 Å; hydrogen bond O21-H···O6 2.04 Å | 5.68